Bond lengths and angles (computed, isolated molecules, atoms numbered as in the SMILES, hydrogens last)

**N#CC[C@H]1C[C@H]1/C=C\C(F)F**

bond: length (Å)
N1#C2: 1.156
C2-C3: 1.465
C3-C4: 1.510
C4-C5: 1.499
C5-C6: 1.507
C6-C7: 1.485
C7=C8: 1.334
C8-C9: 1.489
C9-F10: 1.359
C9-F11: 1.368
C6-C4: 1.510

angle: value (degrees)
N1-C2-C3: 178.0
C2-C3-C4: 111.3
C3-C4-C5: 118.5
C3-C4-C6: 119.4
C5-C4-C6: 60.1
C4-C5-C6: 60.3
C5-C6-C7: 122.9
C5-C6-C4: 59.6
C7-C6-C4: 119.5
C6-C7-C8: 127.0
C7-C8-C9: 124.7
C8-C9-F10: 109.3
C8-C9-F11: 110.4
F10-C9-F11: 106.4

**N#CC[C@H]1C[C@@H]1/C=C/C(F)F**

bond: length (Å)
N1#C2: 1.156
C2-C3: 1.462
C3-C4: 1.514
C4-C5: 1.499
C5-C6: 1.502
C6-C7: 1.477
C7=C8: 1.332
C8-C9: 1.483
C9-F10: 1.361
C9-F11: 1.364
C6-C4: 1.511

angle: value (degrees)
N1-C2-C3: 178.0
C2-C3-C4: 112.5
C3-C4-C5: 121.6
C3-C4-C6: 121.4
C5-C4-C6: 59.9
C4-C5-C6: 60.5
C5-C6-C7: 122.2
C5-C6-C4: 59.6
C7-C6-C4: 118.9
C6-C7-C8: 125.8
C7-C8-C9: 121.5
C8-C9-F10: 110.4
C8-C9-F11: 110.3
F10-C9-F11: 106.2

**N#CC[C@H]1C[C@@H]1/C=C\C(F)F**

bond: length (Å)
N1#C2: 1.156
C2-C3: 1.465
C3-C4: 1.510
C4-C5: 1.499
C5-C6: 1.511
C6-C7: 1.485
C7=C8: 1.334
C8-C9: 1.491
C9-F10: 1.369
C9-F11: 1.359
C6-C4: 1.502

angle: value (degrees)
N1-C2-C3: 177.3
C2-C3-C4: 111.3
C3-C4-C5: 118.6
C3-C4-C6: 118.9
C5-C4-C6: 60.4
C4-C5-C6: 59.9
C5-C6-C7: 118.5
C5-C6-C4: 59.7
C7-C6-C4: 122.3
C6-C7-C8: 127.0
C7-C8-C9: 125.1
C8-C9-F10: 110.2
C8-C9-F11: 108.9
F10-C9-F11: 106.5

**CCCC(=O)NCSC**

bond: length (Å)
C1-C2: 1.522
C2-C3: 1.522
C3-C4: 1.516
C4=O5: 1.218
C4-N6: 1.364
N6-C7: 1.439
C7-S8: 1.807
S8-C9: 1.800

angle: value (degrees)
C1-C2-C3: 112.4
C2-C3-C4: 112.0
C3-C4-O5: 122.5
C3-C4-N6: 114.9
O5-C4-N6: 122.6
C4-N6-C7: 122.0
N6-C7-S8: 113.9
C7-S8-C9: 98.9